Computed electron affinities of radicals (isolated molecules, 298.15 K, from a machine-learned potential, ±0.02 eV)

{"radical": "[C]#CCC=C=CC(F)F", "anion": "[C-]#CCC=C=CC(F)F", "electron_affinity_ev": 3.264}
{"radical": "[NH]C1CCCC(O)N1", "anion": "[NH-]C1CCCC(O)N1", "electron_affinity_ev": 1.233}
{"radical": "NC1CCCC([O])N1", "anion": "NC1CCCC([O-])N1", "electron_affinity_ev": 2.243}
{"radical": "NC1CCCC(O)[N]1", "anion": "NC1CCCC(O)[N-]1", "electron_affinity_ev": 1.396}
{"radical": "[O]C(=O)c1cnsn1", "anion": "O=C([O-])c1cnsn1", "electron_affinity_ev": 4.044}